# Conformers (computed, gas phase, atoms numbered as in the SMILES, hydrogens last, from a machine-learned potential, ±0.1 kcal/mol)

## C[C@H](C=O)C1CCC1

conformer	shape	ΔE (kcal/mol)
1	C1-C2-C3-O4 -3°; C1-C2-C5-C6 -171°	0.00
2	C1-C2-C3-O4 -4°; C1-C2-C5-C6 -52°	0.88
3	C1-C2-C3-O4 -129°; C1-C2-C5-C6 -57°	1.34
4	C1-C2-C3-O4 -4°; C1-C2-C5-C6 -51°	1.50

## C[C@H](C=O)CC#N

conformer	shape	ΔE (kcal/mol)
1	C1-C2-C3-O4 -124°; C1-C2-C5-C6 -62°	0.00
2	C1-C2-C3-O4 -137°; C1-C2-C5-C6 53°	1.04
3	C1-C2-C3-O4 -110°; C1-C2-C5-C6 -169°	1.29
4	C1-C2-C3-O4 0°; C1-C2-C5-C6 -64°	1.58
5	C1-C2-C3-O4 11°; C1-C2-C5-C6 60°	2.01

## C[C@H](C=O)CC(N)=O

conformer	shape	ΔE (kcal/mol)
1	C1-C2-C3-O4 -128°; C1-C2-C5-C6 46°; C2-C5-C6-N7 81°; C5-C6-N7-H16 -174°; hydrogen bond N7-H···O4 2.11 Å	0.00
2	C1-C2-C3-O4 -118°; C1-C2-C5-C6 -163°; C2-C5-C6-N7 -96°; C5-C6-N7-H16 19°; hydrogen bond N7-H···O4 2.23 Å	0.10
3	C1-C2-C3-O4 -127°; C1-C2-C5-C6 -70°; C2-C5-C6-N7 157°; C5-C6-N7-H16 171°	0.73
4	C1-C2-C3-O4 -179°; C1-C2-C5-C6 66°; C2-C5-C6-N7 -167°; C5-C6-N7-H16 -11°	1.61

## C[C@H](C=O)CCC#N

conformer	shape	ΔE (kcal/mol)
1	C1-C2-C3-O4 -118°; C1-C2-C5-C6 -171°; C2-C5-C6-C7 60°	0.00
2	C1-C2-C3-O4 -124°; C1-C2-C5-C6 -60°; C2-C5-C6-C7 -56°	1.01
3	C1-C2-C3-O4 -119°; C1-C2-C5-C6 -171°; C2-C5-C6-C7 176°	1.17
4	C1-C2-C3-O4 -2°; C1-C2-C5-C6 -64°; C2-C5-C6-C7 -58°	1.44
5	C1-C2-C3-O4 -130°; C1-C2-C5-C6 56°; C2-C5-C6-C7 -78°	1.77